Computed bond lengths and angles (gas phase, atoms numbered as in the SMILES, hydrogens last)

CN(C)CSCCc1ccccc1

bond	length (Å)
C1-N2	1.454
N2-C3	1.452
N2-C4	1.448
C4-S5	1.811
S5-C6	1.810
C6-C7	1.530
C7-C8	1.503
C8:C9	1.396
C9:C10	1.390
C10:C11	1.392
C11:C12	1.390
C12:C13	1.392
C13:C8	1.394

angle	value (degrees)
C1-N2-C3	110.5
C1-N2-C4	109.7
C3-N2-C4	111.7
N2-C4-S5	113.8
C4-S5-C6	100.9
S5-C6-C7	114.9
C6-C7-C8	112.7
C7-C8-C9	120.2
C7-C8-C13	121.1
C9-C8-C13	118.6
C8-C9-C10	120.8
C9-C10-C11	120.0
C10-C11-C12	119.6
C11-C12-C13	120.1

NCCC(=O)CC(N)=O

bond	length (Å)
N1-C2	1.461
C2-C3	1.516
C3-C4	1.507
C4=O5	1.216
C4-C6	1.514
C6-C7	1.523
C7-N8	1.353
C7=O9	1.216

angle	value (degrees)
N1-C2-C3	109.8
C2-C3-C4	113.4
C3-C4-O5	121.9
C3-C4-C6	115.8
O5-C4-C6	122.3
C4-C6-C7	117.7
C6-C7-N8	115.9
C6-C7-O9	120.3
N8-C7-O9	123.8

C#CC[C@@H]1CC[C@@H]1[C@@H]1CO1

bond	length (Å)
C1#C2	1.206
C2-C3	1.462
C3-C4	1.521
C4-C5	1.543
C5-C6	1.543
C6-C7	1.548
C7-C8	1.499
C8-C9	1.460
C9-O10	1.432
C7-C4	1.558
O10-C8	1.436

angle	value (degrees)
C1-C2-C3	177.6
C2-C3-C4	112.0
C3-C4-C5	117.8
C3-C4-C7	118.9
C5-C4-C7	88.8
C4-C5-C6	88.8
C5-C6-C7	89.2
C6-C7-C8	115.1
C6-C7-C4	88.1
C8-C7-C4	113.8
C7-C8-C9	122.9
C7-C8-O10	117.1
C9-C8-O10	59.3
C8-C9-O10	59.5

O=C(/C=C/CF)CCl

bond	length (Å)
O1=C2	1.213
C2-C3	1.481
C3=C4	1.334
C4-C5	1.485
C5-F6	1.380
C2-C7	1.516
C7-Cl8	1.781

angle	value (degrees)
O1-C2-C3	123.3
O1-C2-C7	119.6
C3-C2-C7	117.1
C2-C3-C4	119.9
C3-C4-C5	124.5
C4-C5-F6	111.5
C2-C7-Cl8	110.9

C#C[C@@H]1SCCCC[C@@H]1O[C@@H](C)N

bond	length (Å)
C1#C2	1.206
C2-C3	1.458
C3-S4	1.824
S4-C5	1.807
C5-C6	1.527
C6-C7	1.527
C7-C8	1.533
C8-C9	1.523
C9-O10	1.415
O10-C11	1.430
C11-C12	1.510
C11-N13	1.439
C9-C3	1.541

angle	value (degrees)
C1-C2-C3	178.5
C2-C3-S4	111.8
C2-C3-C9	112.0
S4-C3-C9	113.3
C3-S4-C5	100.2
S4-C5-C6	115.7
C5-C6-C7	115.5
C6-C7-C8	116.1
C7-C8-C9	114.2
C8-C9-O10	107.3
C8-C9-C3	115.1
O10-C9-C3	109.3
C9-O10-C11	115.1
O10-C11-C12	105.7

C#C[C@@H]1SCCCC[C@@H]1O[C@H](C)N

bond	length (Å)
C1#C2	1.206
C2-C3	1.458
C3-S4	1.824
S4-C5	1.807
C5-C6	1.527
C6-C7	1.527
C7-C8	1.533
C8-C9	1.523
C9-O10	1.416
O10-C11	1.435
C11-C12	1.514
C11-N13	1.430
C9-C3	1.542

angle	value (degrees)
C1-C2-C3	178.6
C2-C3-S4	111.8
C2-C3-C9	111.9
S4-C3-C9	113.7
C3-S4-C5	100.2
S4-C5-C6	115.6
C5-C6-C7	115.4
C6-C7-C8	116.0
C7-C8-C9	114.3
C8-C9-O10	107.2
C8-C9-C3	115.2
O10-C9-C3	109.0
C9-O10-C11	115.0
O10-C11-C12	109.7